Geometry, computed (isolated molecules, Å, at the energy minimum)

C=C[C@@H](OC(F)(F)F)S/C=C/C(N)=O, C7H8F3NO2S

22
C7H8F3NO2S
F -1.623 -0.083 -3.225
F -2.856 1.591 -2.713
N 3.729 -2.172 1.382
C -1.897 1.002 0.826
H -2.796 0.052 -0.860
H 4.604 -1.875 1.773
C 0.483 -0.889 0.448
S -1.009 -1.338 -0.317
H -0.827 2.745 0.322
H 0.563 0.116 0.847
C 2.726 -1.254 1.303
H -2.425 0.451 1.593
C 1.513 -1.728 0.592
H 1.485 -2.739 0.205
O -1.110 1.122 -1.419
H -1.465 2.639 2.057
C -1.800 0.291 -0.484
C -1.366 2.195 1.078
C -1.601 1.129 -2.669
O 2.821 -0.144 1.795
F -0.841 1.917 -3.402
H 3.694 -3.028 0.866

Rotational constants (GHz): 1.016, 0.287, 0.272

C=C[C@@H](OC(F)(F)F)S/C=C\C(N)=O, C7H8F3NO2S

22
C7H8F3NO2S
N 0.809 2.980 3.370
H 1.095 -0.893 -2.211
H -1.545 -2.737 -0.820
F -0.384 0.950 -3.266
H 1.397 3.787 3.466
C -0.045 1.150 2.071
C 0.927 2.242 2.232
C -0.565 -2.984 -0.440
H -0.788 0.976 2.837
O -0.919 -0.626 -1.781
H -0.445 -3.912 0.098
H 0.015 2.884 3.971
F -0.614 -1.072 -3.937
C -0.030 0.361 0.986
F -2.336 0.035 -3.262
S 1.078 0.503 -0.343
H -0.758 -0.434 0.892
C -1.053 -0.181 -3.039
C 0.478 -2.180 -0.632
C 0.427 -0.871 -1.349
H 1.456 -2.435 -0.246
O 1.799 2.457 1.402

Rotational constants (GHz): 1.093, 0.308, 0.276

O[C@@H](Cc1ccccc1)[C@@H](O)Cc1cccs1, C14H16O2S

33
C14H16O2S
S -2.519 -0.845 -1.008
H -3.612 -0.100 2.331
C 1.155 0.742 1.714
H 1.751 -0.790 2.711
H 0.840 1.403 2.531
H 0.237 -0.723 0.455
H 0.423 1.964 -1.757
C 1.333 0.494 -3.024
C 1.167 1.179 -1.824
H -1.527 1.403 1.748
C 3.089 -0.805 -2.024
C -3.970 -1.658 -0.600
H -0.984 1.415 0.067
H -5.261 -1.770 1.124
C 2.920 -0.120 -0.826
H 0.715 0.742 -3.876
C -2.424 -0.088 0.536
C -0.050 -0.084 1.296
O -0.356 -0.890 2.430
O 2.183 -0.119 2.172
H -4.453 -2.300 -1.317
H 1.084 2.462 0.431
C -3.478 -0.466 1.324
H -1.108 -1.445 2.206
C 2.294 -0.504 -3.126
C 1.950 0.879 -0.710
H 2.685 1.991 0.969
C -4.369 -1.365 0.672
H 2.428 -1.037 -4.056
H 3.530 -0.362 0.032
H 3.844 -1.575 -2.097
C -1.254 0.769 0.902
C 1.736 1.603 0.594

Rotational constants (GHz): 0.631, 0.296, 0.227

O[C@H](Cc1ccccc1)[C@@H](O)Cc1cccs1, C14H16O2S

33
C14H16O2S
H -1.253 3.802 4.132
H -1.542 -0.710 -1.876
C 0.031 0.745 -1.927
C -1.118 1.517 1.685
C -1.396 2.765 2.178
C 1.884 -3.660 -0.234
C 0.579 -3.427 0.180
H 2.037 -1.419 -2.772
O 0.611 2.444 -0.441
H -1.216 -2.299 -0.138
H -0.512 2.533 -2.367
H 2.488 -4.405 0.262
H 0.161 -3.993 1.001
C -1.233 1.035 0.274
C -0.501 -0.655 -2.197
H 1.053 0.816 -2.316
H -0.496 -0.796 -3.278
C 2.405 -2.933 -1.300
O -0.809 1.653 -2.617
H -1.956 1.651 -0.260
H -0.284 1.568 5.113
C -1.095 2.900 3.563
H 0.539 2.780 0.458
H 0.825 0.442 0.040
C 0.111 1.112 -0.450
S -0.476 0.508 2.924
H -1.819 3.549 1.568
C -0.196 -2.467 -0.462
H -1.593 0.006 0.259
H 3.416 -3.114 -1.636
C 1.627 -1.975 -1.939
C 0.317 -1.724 -1.525
C -0.588 1.751 4.097

Rotational constants (GHz): 0.624, 0.279, 0.213

CNc1cnsc1NC(=O)c1ccccc1, C11H11N3OS

27
C11H11N3OS
S 1.657 2.399 -1.788
H -2.235 4.013 0.710
N 0.421 0.481 -0.222
N 1.413 3.987 -1.395
N -0.704 2.632 1.309
H 2.234 -2.734 -1.602
C -0.799 -3.519 0.655
C 0.678 1.803 -0.521
C 0.010 -4.556 0.205
C 1.396 -2.971 -0.964
H -0.219 -5.576 0.478
H 1.734 -5.086 -0.960
H -1.167 -1.416 0.639
C -2.100 2.976 1.028
H -1.661 -3.731 1.272
C -0.509 -2.206 0.303
O 1.691 -0.328 -1.889
H -2.469 2.328 0.235
H -0.100 0.332 0.628
H 0.363 5.055 0.036
C 0.619 4.075 -0.348
C 0.594 -1.927 -0.505
H -0.378 3.146 2.117
C 0.164 2.854 0.205
C 1.108 -4.280 -0.606
C 0.956 -0.549 -0.941
H -2.696 2.799 1.921

Rotational constants (GHz): 1.002, 0.262, 0.211

O=C(/C=C(/O)S)Cc1ccco1, C8H8O3S

20
C8H8O3S
C 1.328 -0.231 -0.742
H 0.302 -1.686 -1.921
H -3.239 0.967 2.781
H 2.799 -0.693 0.786
H -0.280 0.110 1.256
H 3.715 1.824 0.172
C 2.401 -0.007 0.059
C 0.374 -1.356 -0.886
C -1.177 -0.256 0.778
H 0.740 -2.196 -0.292
O 1.105 0.853 -1.537
C -2.365 0.073 1.350
C 2.057 1.774 -1.229
C 2.878 1.306 -0.260
O -1.982 -1.525 -1.064
S -3.934 -0.365 0.763
C -1.042 -1.049 -0.416
H 2.016 2.694 -1.782
H -3.358 -1.049 -0.291
O -2.340 0.812 2.475

Rotational constants (GHz): 1.644, 0.429, 0.380